Conformers (calculated, gas phase, atoms numbered as in the SMILES, hydrogens last, machine-learned potential, ±0.004 eV)

NC[C@H]1CCCC[C@H]1NC(=O)[C@@H]1CCCCN1:

conformer: shape, relative energy (eV)
1: H18-N1-C2-C3 175°; N1-C2-C3-C4 164°; C7-C8-N9-C10 -81°; C8-N9-C10-O11 -1°; N9-C10-C12-C13 150°; C2 on C3 axial; N9 on C8 equatorial; C10 on C12 axial; hydrogen bond N9-H···N1 2.11 Å, 0.000
2: H18-N1-C2-C3 64°; N1-C2-C3-C4 67°; C7-C8-N9-C10 -154°; C8-N9-C10-O11 -3°; N9-C10-C12-C13 155°; C2 on C3 axial; N9 on C8 equatorial; C10 on C12 axial, 0.059
3: H18-N1-C2-C3 173°; N1-C2-C3-C4 66°; C7-C8-N9-C10 -139°; C8-N9-C10-O11 5°; N9-C10-C12-C13 159°; C2 on C3 axial; N9 on C8 equatorial; C10 on C12 axial, 0.080

NC[C@H]1CCCC[C@@H]1NC(=O)[C@@H]1CCCCN1:

1: H18-N1-C2-C3 -76°; N1-C2-C3-C4 59°; C7-C8-N9-C10 141°; C8-N9-C10-O11 -3°; N9-C10-C12-C13 95°; C2 on C3 axial; N9 on C8 axial; C10 on C12 equatorial, 0.000
2: H18-N1-C2-C3 -77°; N1-C2-C3-C4 -63°; C7-C8-N9-C10 135°; C8-N9-C10-O11 0°; N9-C10-C12-C13 148°; hydrogen bond N1-H···O11 2.08 Å, 0.050
3: H18-N1-C2-C3 -78°; N1-C2-C3-C4 59°; C7-C8-N9-C10 156°; C8-N9-C10-O11 -3°; N9-C10-C12-C13 -13°; C2 on C3 axial; N9 on C8 axial; C10 on C12 equatorial, 0.093
4: H18-N1-C2-C3 59°; N1-C2-C3-C4 63°; C7-C8-N9-C10 86°; C8-N9-C10-O11 2°; N9-C10-C12-C13 139°; hydrogen bond N9-H···N17 2.12 Å, 0.106
5: H18-N1-C2-C3 70°; N1-C2-C3-C4 67°; C7-C8-N9-C10 129°; C8-N9-C10-O11 0°; N9-C10-C12-C13 150°, 0.161

NC[C@H]1CCCC[C@]2(CCC[C@@H]3C[C@H]4CC[C@H]5CO[C@]534)NNC[C@@H]12:

1: H25-N1-C2-C3 -63°; N1-C2-C3-C4 147°; C7-C8-C9-C10 -53°; C8-C9-C10-C11 -178°; C9-C10-C11-C12 60°, 0.000
2: H25-N1-C2-C3 170°; N1-C2-C3-C4 54°; C7-C8-C9-C10 -44°; C8-C9-C10-C11 -69°; C9-C10-C11-C12 177°, 0.022
3: H25-N1-C2-C3 -72°; N1-C2-C3-C4 58°; C7-C8-C9-C10 -48°; C8-C9-C10-C11 -62°; C9-C10-C11-C12 -177°, 0.040
4: H25-N1-C2-C3 177°; N1-C2-C3-C4 74°; C7-C8-C9-C10 -65°; C8-C9-C10-C11 178°; C9-C10-C11-C12 176°, 0.090
5: H25-N1-C2-C3 55°; N1-C2-C3-C4 60°; C7-C8-C9-C10 -61°; C8-C9-C10-C11 177°; C9-C10-C11-C12 66°, 0.112

NC[C@H]1CCCC[C@]2(CCC[C@@H]3C[C@@H]4CC[C@H]5CO[C@]543)NNC[C@@H]12:

1: H25-N1-C2-C3 -71°; N1-C2-C3-C4 60°; C7-C8-C9-C10 -57°; C8-C9-C10-C11 -167°; C9-C10-C11-C12 60°; hydrogen bond N21-H···O19 2.19 Å, 0.000
2: H25-N1-C2-C3 -170°; N1-C2-C3-C4 69°; C7-C8-C9-C10 -66°; C8-C9-C10-C11 176°; C9-C10-C11-C12 -63°, 0.144
3: H25-N1-C2-C3 -74°; N1-C2-C3-C4 59°; C7-C8-C9-C10 -60°; C8-C9-C10-C11 93°; C9-C10-C11-C12 61°, 0.164
4: H25-N1-C2-C3 -59°; N1-C2-C3-C4 171°; C7-C8-C9-C10 -170°; C8-C9-C10-C11 179°; C9-C10-C11-C12 68°, 0.218
5: H25-N1-C2-C3 -67°; N1-C2-C3-C4 75°; C7-C8-C9-C10 -66°; C8-C9-C10-C11 179°; C9-C10-C11-C12 -178°, 0.224

NC[C@H]1CCCC[C@]2(CCC[C@@H]3C[C@@H]4CC[C@@H]5CO[C@@]453)NNC[C@@H]12:

1: H25-N1-C2-C3 68°; N1-C2-C3-C4 58°; C7-C8-C9-C10 -56°; C8-C9-C10-C11 -173°; C9-C10-C11-C12 -58°, 0.000
2: H25-N1-C2-C3 67°; N1-C2-C3-C4 58°; C7-C8-C9-C10 -57°; C8-C9-C10-C11 -176°; C9-C10-C11-C12 67°, 0.048
3: H25-N1-C2-C3 -180°; N1-C2-C3-C4 50°; C7-C8-C9-C10 -53°; C8-C9-C10-C11 -179°; C9-C10-C11-C12 173°, 0.066
4: H25-N1-C2-C3 67°; N1-C2-C3-C4 62°; C7-C8-C9-C10 -169°; C8-C9-C10-C11 -170°; C9-C10-C11-C12 -62°, 0.108
5: H25-N1-C2-C3 71°; N1-C2-C3-C4 -59°; C7-C8-C9-C10 -165°; C8-C9-C10-C11 158°; C9-C10-C11-C12 -78°, 0.217

NC[C@H]1CCCC[C@@]2(CCC[C@H]3C[C@H]4CC[C@H]5CO[C@]534)NNC[C@@H]12:

1: H25-N1-C2-C3 -64°; N1-C2-C3-C4 64°; C7-C8-C9-C10 163°; C8-C9-C10-C11 180°; C9-C10-C11-C12 -65°, 0.000
2: H25-N1-C2-C3 72°; N1-C2-C3-C4 65°; C7-C8-C9-C10 53°; C8-C9-C10-C11 -96°; C9-C10-C11-C12 -179°, 0.032
3: H25-N1-C2-C3 73°; N1-C2-C3-C4 65°; C7-C8-C9-C10 43°; C8-C9-C10-C11 64°; C9-C10-C11-C12 -174°, 0.102
4: H25-N1-C2-C3 -175°; N1-C2-C3-C4 57°; C7-C8-C9-C10 170°; C8-C9-C10-C11 177°; C9-C10-C11-C12 63°, 0.132